Bond lengths and angles, computed (isolated molecules, atoms numbered as in the SMILES, hydrogens last):

**C=CCS/C=C/c1ccc(C(F)(F)F)cc1**

bond: length (Å)
C1=C2: 1.333
C2-C3: 1.491
C3-S4: 1.820
S4-C5: 1.742
C5=C6: 1.341
C6-C7: 1.464
C7:C8: 1.397
C8:C9: 1.389
C9:C10: 1.388
C10-C11: 1.498
C11-F12: 1.342
C11-F13: 1.336
C11-F14: 1.340
C10:C15: 1.394
C15:C16: 1.384
C16:C7: 1.402
C1-H17: 1.080
C1-H18: 1.082
C2-H19: 1.083
C3-H20: 1.090
C3-H21: 1.089
C5-H22: 1.084
C6-H23: 1.084
C8-H24: 1.082
C9-H25: 1.080
C15-H26: 1.081
C16-H27: 1.081

angle: value (degrees)
C1-C2-C3: 123.5
C2-C3-S4: 112.3
C3-S4-C5: 100.0
S4-C5-C6: 122.6
C5-C6-C7: 125.1
C6-C7-C8: 118.8
C6-C7-C16: 122.9
C8-C7-C16: 118.2
C7-C8-C9: 121.2
C8-C9-C10: 119.6
C9-C10-C11: 120.8
C9-C10-C15: 120.1
C11-C10-C15: 119.1
C10-C11-F12: 111.7

**C=CCS/C=C/c1ccc([N+](=O)[O-])cc1**

bond: length (Å)
C1=C2: 1.333
C2-C3: 1.491
C3-S4: 1.820
S4-C5: 1.739
C5=C6: 1.342
C6-C7: 1.462
C7:C8: 1.403
C8:C9: 1.384
C9:C10: 1.389
C10-N11: 1.464
N11=O12: 1.223
N11-O13: 1.223
C10:C14: 1.385
C14:C15: 1.387
C15:C7: 1.400
C1-H16: 1.080
C1-H17: 1.083
C2-H18: 1.084
C3-H19: 1.090
C3-H20: 1.089
C5-H21: 1.084
C6-H22: 1.084
C8-H23: 1.081
C9-H24: 1.078
C14-H25: 1.078
C15-H26: 1.082

angle: value (degrees)
C1-C2-C3: 123.5
C2-C3-S4: 112.3
C3-S4-C5: 99.9
S4-C5-C6: 123.0
C5-C6-C7: 125.0
C6-C7-C8: 123.0
C6-C7-C15: 118.7
C8-C7-C15: 118.3
C7-C8-C9: 121.1
C8-C9-C10: 118.8
C9-C10-N11: 119.0
C9-C10-C14: 121.9
N11-C10-C14: 119.1
C10-N11-O12: 117.7

**C=CCS/C=C/c1ccco1**

bond: length (Å)
C1=C2: 1.333
C2-C3: 1.491
C3-S4: 1.819
S4-C5: 1.743
C5=C6: 1.342
C6-C7: 1.441
C7:C8: 1.364
C8:C9: 1.429
C9:C10: 1.355
C10:O11: 1.361
O11:C7: 1.364
C1-H12: 1.082
C1-H13: 1.080
C2-H14: 1.083
C3-H15: 1.089
C3-H16: 1.090
C5-H17: 1.083
C6-H18: 1.082
C8-H19: 1.076
C9-H20: 1.075
C10-H21: 1.074

angle: value (degrees)
C1-C2-C3: 123.5
C2-C3-S4: 112.2
C3-S4-C5: 99.9
S4-C5-C6: 122.6
C5-C6-C7: 123.8
C6-C7-C8: 131.7
C6-C7-O11: 118.4
C8-C7-O11: 109.8
C7-C8-C9: 106.5
C8-C9-C10: 106.0
C9-C10-O11: 110.7
C10-O11-C7: 107.0

**C=CCS/C=C\c1ccco1**

bond: length (Å)
C1=C2: 1.332
C2-C3: 1.490
C3-S4: 1.818
S4-C5: 1.740
C5=C6: 1.345
C6-C7: 1.439
C7:C8: 1.368
C8:C9: 1.428
C9:C10: 1.355
C10:O11: 1.356
O11:C7: 1.369
C1-H12: 1.082
C1-H13: 1.080
C2-H14: 1.083
C3-H15: 1.089
C3-H16: 1.090
C5-H17: 1.082
C6-H18: 1.081
C8-H19: 1.075
C9-H20: 1.075
C10-H21: 1.074

angle: value (degrees)
C1-C2-C3: 123.5
C2-C3-S4: 112.6
C3-S4-C5: 99.6
S4-C5-C6: 125.6
C5-C6-C7: 126.9
C6-C7-C8: 135.6
C6-C7-O11: 114.9
C8-C7-O11: 109.5
C7-C8-C9: 106.5
C8-C9-C10: 106.2
C9-C10-O11: 110.7
C10-O11-C7: 107.2